Reaction enthalpies from bond strengths (calculated, isolated molecules, 298.15 K, bond dissociation enthalpies in kcal/mol, ±0.5 kcal/mol)

NC(=O)c1ccc(Br)o1 + chloromethane, CCl → CC(=O)c1ccc(Br)o1 + NCl; broken C-N in NC(=O)c1ccc(Br)o1 100.7, C-Cl in chloromethane, CCl 83.6; formed C-C in CC(=O)c1ccc(Br)o1 87.0, N-Cl in NCl 61.3; ΔH 184.3 - 148.3 = 36.0 kcal/mol